Calculated bond dissociation enthalpy by substituent (isolated molecules, 298.15 K, ±0.5 kcal/mol):

substituent	molecule	product	bond dissociation enthalpy (kcal/mol)
isopropyl	CC(C)c1ccc2cccc(F)c2c1	CC(C)c1ccc2c[c]cc(F)c2c1 + [H]	113.1
vinyl	C=Cc1ccc2cccc(F)c2c1	C=Cc1ccc2c[c]cc(F)c2c1 + [H]	113.1
carboxy	O=C(O)c1ccc2cccc(F)c2c1	O=C(O)c1ccc2c[c]cc(F)c2c1 + [H]	113.2
cyano	N#Cc1ccc2cccc(F)c2c1	N#Cc1ccc2c[c]cc(F)c2c1 + [H]	113.3
bromo	Fc1cccc2ccc(Br)cc12	Fc1c[c]cc2ccc(Br)cc12 + [H]	113.3
cyclopropyl	Fc1cccc2ccc(C3CC3)cc12	Fc1c[c]cc2ccc(C3CC3)cc12 + [H]	113.1
formyl	O=Cc1ccc2cccc(F)c2c1	O=Cc1ccc2c[c]cc(F)c2c1 + [H]	113.2
dimethylamino	CN(C)c1ccc2cccc(F)c2c1	CN(C)c1ccc2c[c]cc(F)c2c1 + [H]	113.2

substituent	molecule	product	bond dissociation enthalpy (kcal/mol)
isopropyl	CC(C)c1ccc([N+](=O)[O-])cc1	CC(C)c1[c]cc([N+](=O)[O-])cc1 + [H]	112.7
methoxycarbonyl	COC(=O)c1ccc([N+](=O)[O-])cc1	COC(=O)c1[c]cc([N+](=O)[O-])cc1 + [H]	114.5
H	O=[N+]([O-])c1ccccc1 (nitrobenzene)	O=[N+]([O-])c1c[c]ccc1 + [H]	113.5
methyl	Cc1ccc([N+](=O)[O-])cc1	Cc1[c]cc([N+](=O)[O-])cc1 + [H]	113.3
formyl	O=Cc1ccc([N+](=O)[O-])cc1	O=Cc1[c]cc([N+](=O)[O-])cc1 + [H]	114.1
acetyl	CC(=O)c1ccc([N+](=O)[O-])cc1	CC(=O)c1[c]cc([N+](=O)[O-])cc1 + [H]	112.6
ethynyl	C#Cc1ccc([N+](=O)[O-])cc1 ((4-nitrophenyl)acetylene)	C#Cc1[c]cc([N+](=O)[O-])cc1 + [H]	114.8
carboxymethyl	O=C(O)Cc1ccc([N+](=O)[O-])cc1	O=C(O)Cc1[c]cc([N+](=O)[O-])cc1 + [H]	113.3

substituent	molecule	product	bond dissociation enthalpy (kcal/mol)
trifluoromethyl	CC(CC(C)(C)C)CC(F)(F)F	CC([CH]C(F)(F)F)CC(C)(C)C + [H]	99.9
cyclopropyl	CC(CC1CC1)CC(C)(C)C	CC([CH]C1CC1)CC(C)(C)C + [H]	96.4
methoxycarbonyl	COC(=O)CC(C)CC(C)(C)C	COC(=O)[CH]C(C)CC(C)(C)C + [H]	93.0
acetyl	CC(=O)CC(C)CC(C)(C)C	CC(=O)[CH]C(C)CC(C)(C)C + [H]	90.5
amino	CC(CN)CC(C)(C)C	CC([CH]N)CC(C)(C)C + [H]	91.9
hydroxymethyl	CC(CCO)CC(C)(C)C	CC([CH]CO)CC(C)(C)C + [H]	99.4
phenyl	CC(Cc1ccccc1)CC(C)(C)C	CC([CH]c1ccccc1)CC(C)(C)C + [H]	87.1
bromo	CC(CBr)CC(C)(C)C	CC([CH]Br)CC(C)(C)C + [H]	98.3